## Computed heats of reaction (gas phase, 298.15 K, ±3 kJ/mol)

reaction,type,ΔH (kJ/mol)
Cc1csc(F)n1 + O[N+](=O)[O-] → Cc1nc(F)sc1[N+](=O)[O-] + O,nitration of the aromatic ring with nitric acid,-101.2
Cc1csc(F)n1 + ClCl → Fc1nc(CCl)cs1 + Cl,chlorination of a saturated carbon,-105.7
Cc1csc(N(C)C)n1 + O[N+](=O)[O-] → Cc1nc(N(C)C)sc1[N+](=O)[O-] + O,nitration of the aromatic ring with nitric acid,-118.4
Cc1csc(N(C)C)n1 + ClCl → CN(C)c1nc(CCl)cs1 + Cl,chlorination of a saturated carbon,-110.7
Cc1csc(N(C)C)n1 + ClCl → Cc1nc(N(C)C)sc1Cl + Cl,chlorination of the aromatic ring,-106.1
Cc1csc(N(C)C)n1 + ClCl → Cc1csc(N(C)CCl)n1 + Cl,chlorination of a saturated carbon,-133.4